Enthalpies of homolysis, computed (gas phase, 298.15 K, ±0.4 kcal/mol)

**CCC(N)CC=O**

bond	radicals formed	enthalpy of homolysis (kcal/mol)
C-C	methyl radical, [CH3] + [CH2]C(N)CC=O	89.9
C-C	ethyl radical, [CH2]C + N[CH]CC=O	81.9
C-N	CC[CH]CC=O + amino radical, [NH2]	87.1
C-C	CC[CH]N + [CH2]C=O	77.5
C-C	[CH2]C(N)CC + formyl radical, [CH]=O	85.2
C-H	[CH2]CC(N)CC=O + hydrogen atom, [H]	100.9
C-H	C[CH]C(N)CC=O + hydrogen atom, [H]	99.1
C-H	CC[C](N)CC=O + hydrogen atom, [H]	91.3
N-H	CCC([NH])CC=O + hydrogen atom, [H]	101.0
C-H	CCC(N)[CH]C=O + hydrogen atom, [H]	92.1
C-H	CCC(N)C[C]=O + hydrogen atom, [H]	89.5

**C=CCC(C)CSC**

bond	radicals formed	enthalpy of homolysis (kcal/mol)
C-C	vinyl radical, [CH]=C + [CH2]C(C)CSC	100.8
C-C	allyl radical, [CH2]C=C + C[CH]CSC	72.3
C-C	C=CC[CH]CSC + methyl radical, [CH3]	87.4
C-C	C=CC[CH]C + [CH2]SC	81.0
C-S	[CH2]C(C)CC=C + C[S]	73.2
C-S	C=CCC(C)C[S] + methyl radical, [CH3]	72.7
C-H	[CH]=CCC(C)CSC + hydrogen atom, [H]	111.1
C-H	C=[C]CC(C)CSC + hydrogen atom, [H]	107.3
C-H	C=C[CH]C(C)CSC + hydrogen atom, [H]	85.4
C-H	C=CC[C](C)CSC + hydrogen atom, [H]	95.9
C-H	[CH2]C(CC=C)CSC + hydrogen atom, [H]	101.8
C-H	C=CCC(C)[CH]SC + hydrogen atom, [H]	92.9
C-H	[CH2]SCC(C)CC=C + hydrogen atom, [H]	93.1

**CSC(Br)CC=O**

bond	radicals formed	enthalpy of homolysis (kcal/mol)
C-S	methyl radical, [CH3] + O=CCC([S])Br	75.2
C-S	C[S] + O=CC[CH]Br	71.6
C-Br	CS[CH]CC=O + bromine atom, [Br]	62.5
C-C	CS[CH]Br + [CH2]C=O	75.5
C-C	[CH2]C(Br)SC + formyl radical, [CH]=O	80.4
C-H	[CH2]SC(Br)CC=O + hydrogen atom, [H]	95.6
C-H	CS[C](Br)CC=O + hydrogen atom, [H]	92.0
C-H	CSC(Br)[CH]C=O + hydrogen atom, [H]	90.5
C-H	CSC(Br)C[C]=O + hydrogen atom, [H]	89.9